## Heats of reaction, calculated (isolated molecules, 298.15 K, from a machine-learned potential, ±2 kJ/mol)

reaction: heat of reaction (kJ/mol); ΔG (kJ/mol)
COCC(O)CC(C)=O + C (methane) -> CC(=O)CCO + CCOC: 27; 17
COCC(O)CC(C)=O -> COCC=CC(C)=O + O (water): 51; 3
CSCC(=O)CCO -> C=CC(=O)CSC + O (water): 44; -4
CSCC(=O)CCO + CN (methylamine) -> CN=C(CCO)CSC + O (water): 0; 6
O=C(CCO)CC1CO1 + CO (methanol) -> COC(O)(CCO)CC1CO1: -42; 15
O=C(CCO)CC1CO1 + NO (hydroxylamine) -> OCCC(CC1CO1)=NO + O (water): -41; -32
O=C(CCO)CCO + [H][H] (hydrogen) -> OCCC(O)CCO: -64; -27
O=C(CCO)CCO + NO (hydroxylamine) -> OCCC(CCO)=NO + O (water): -44; -39
O=C(CCl)CCO + NO (hydroxylamine) -> OCCC(CCl)=NO + O (water): -46; -40
O=C(CCl)CCO + C#N (hydrogen cyanide) -> N#CC(O)(CCl)CCO: -54; -5
O=C(CO)CC(O)S + CO (methanol) -> COC(O)(CO)CC(O)S: -28; 31
O=C(CO)CC(O)S + [H][H] (hydrogen) -> OCC(O)CC(O)S: -63; -22
O=C(CS)CCO + ClCl (chlorine) -> O=C(CCO)C(S)Cl + Cl (hydrogen chloride): -107; -104
O=C(CS)CCO + CO (methanol) -> COC(O)(CS)CCO: -39; 17
CC(=O)CC(O)CC=O + OO (hydrogen peroxide) -> CC(=O)CC(O)CC(=O)O + O (water): -371; -365
CC(=O)CC(O)CC=O + C#N (hydrogen cyanide) -> CC(O)(C#N)CC(O)CC=O: -37; 16
CC(C)(C)C(O)CC=O + OO (hydrogen peroxide) -> CC(C)(C)C(O)CC(=O)O + O (water): -372; -367
CC(C)(C)C(O)CC=O + NO (hydroxylamine) -> CC(C)(C)C(O)CC=NO + O (water): -51; -46
CC(C)C(O)CC=O -> CC(C)C=CC=O + O (water): 36; -14
CC(C)C(O)CC=O + OO (hydrogen peroxide) -> CC(C)C(O)CC(=O)O + O (water): -372; -367
COC(O)CC=O + [H][H] (hydrogen) -> COC(O)CCO: -77; -39
COC(O)CC=O + OO (hydrogen peroxide) -> COC(O)CC(=O)O + O (water): -375; -368
COCC(O)CC=O + [H][H] (hydrogen) -> COCC(O)CCO: -71; -34
COCC(O)CC=O + CN (methylamine) -> CN=CCC(O)COC + O (water): -20; -14